Computed geometry (isolated molecules, Å, at the energy minimum)

COC(=O)[C@@H]1CO[C@@]2(C)CSC[C@@H](C=O)[C@@]12F, C11H15FO4S

Rotational constants (GHz): 0.604, 0.417, 0.328

32
COC(=O)[C@@H]1CO[C@@]2(C)CSC[C@@H](C=O)[C@@]12F
O 1.989 0.055 -1.616
C 1.109 1.071 -1.138
H -2.190 -2.386 2.907
H 2.646 1.932 0.110
C 0.263 0.411 -0.010
C 0.585 -1.077 -0.168
F 0.784 0.810 1.230
H 1.275 3.008 -0.176
H -1.156 1.952 -0.090
O -3.119 0.280 1.277
C -1.955 0.595 1.255
C 0.419 -1.871 1.097
H 2.445 2.702 -1.471
H 2.315 -1.916 -1.221
H -2.281 -0.707 -1.037
O -0.862 -1.855 1.491
C 0.245 1.516 -2.317
C -1.197 0.855 -0.038
C -1.984 0.324 -1.229
H -1.395 0.781 2.181
C -1.135 -2.545 2.719
C 1.918 2.254 -0.629
H -2.893 0.906 -1.349
H -0.529 -2.132 3.520
H -0.202 2.491 -2.122
C 2.011 -1.020 -0.689
H 2.709 -0.832 0.130
H -0.914 -3.603 2.608
H 0.895 1.613 -3.185
S -1.028 0.329 -2.778
O 1.298 -2.451 1.678
H -0.066 -1.489 -0.940

COC(=O)[C@@H]1CO[C@@]2(C)CSC[C@H](C=O)[C@@]12F, C11H15FO4S

Rotational constants (GHz): 0.641, 0.374, 0.305

32
COC(=O)[C@@H]1CO[C@@]2(C)CSC[C@H](C=O)[C@@]12F
C -1.574 0.236 -2.147
H 0.847 0.433 -3.168
C 0.747 -0.461 0.943
H -1.567 3.327 0.877
H 1.073 -4.473 1.029
H 1.690 -0.398 0.401
C -0.274 -0.088 -1.422
H 1.765 0.781 2.418
C 0.759 0.418 2.201
H 0.518 -4.513 -0.669
O 0.627 -2.660 0.120
F -1.563 -0.409 0.517
H 0.382 -0.128 3.061
O -0.119 1.514 1.951
C 0.904 0.602 -2.096
C 0.492 -1.923 1.236
C 0.375 -4.061 0.306
C 0.859 2.374 -0.066
O -1.608 0.504 -3.323
H -0.158 -1.172 -1.537
O 0.221 -2.384 2.310
C -0.335 1.629 0.549
H 1.853 0.206 -1.735
H -2.498 0.160 -1.557
H 1.796 1.948 0.294
S 0.862 2.391 -1.867
C -1.631 2.380 0.342
H 0.821 3.410 0.266
H -1.793 2.593 -0.713
C -0.362 0.165 0.081
H -2.468 1.813 0.739
H -0.641 -4.213 0.659

COC(=O)[C@@H]1CO[C@@]2(OC(=O)c3cncnc3C)CCS[C@@H]2C1, C15H18N2O5S

Rotational constants (GHz): 0.305, 0.174, 0.143

41
COC(=O)[C@@H]1CO[C@@]2(OC(=O)c3cncnc3C)CCS[C@@H]2C1
O 1.459 -4.178 0.718
H 0.859 -0.931 2.903
C -4.121 1.316 -2.279
H -0.143 -5.422 0.267
H 2.268 -2.245 -0.937
H 3.274 -0.190 0.030
N -4.291 1.974 -1.134
O -0.326 -3.264 1.728
H 2.515 -1.996 1.466
H 0.598 -5.689 1.853
C 2.188 2.216 0.071
H 3.185 2.940 -1.729
O 0.188 0.874 -0.310
C -1.935 0.912 -1.950
H -2.937 3.826 0.910
H 0.683 -1.465 -0.920
C 1.659 -1.496 -0.435
O 1.418 0.535 1.641
H -3.038 2.323 1.786
H -0.246 -0.705 1.550
C 1.496 0.890 0.308
S 2.567 0.626 -2.107
H -4.998 1.213 -2.904
C -0.759 1.748 0.092
H 3.164 2.158 0.551
N -2.998 0.770 -2.741
C 0.805 -0.746 1.835
H -4.515 3.018 1.061
O -0.625 2.547 0.981
C 0.796 -5.446 0.813
H -1.003 0.486 -2.299
C 2.334 2.328 -1.447
C 0.762 -3.149 1.222
C 1.512 -1.852 1.056
H 1.436 2.746 -1.899
C -3.223 2.123 -0.342
C 2.312 -0.130 -0.482
C -3.447 2.865 0.937
H 1.479 -6.163 0.373
C -1.985 1.586 -0.733
H 1.635 3.047 0.496